# Geometry and vibrations of CC(C)(C)[C@H]1NCC[C@@H]1/C=C\c1nc[nH]c1S(N)(=O)=O, C13H22N4O2S (computed, gas phase, Å, at the energy minimum)

Vibrational wavenumbers, cm⁻¹: 14, 18, 37, 41, 84, 96, 112, 127, 140, 164, 189, 208, 236, 244, 263, 269, 285, 298, 327, 342, 345, 351, 371, 391, 405, 445, 462, 501, 527, 534, 555, 564, 572, 613, 637, 658, 677, 718, 746, 796, 807, 824, 856, 882, 893, 923, 944, 952, 954, 957, 961, 961, 993, 1006, 1034, 1049, 1058, 1066, 1090, 1095, 1110, 1136, 1138, 1178, 1190, 1209, 1233, 1244, 1266, 1274, 1294, 1300, 1318, 1330, 1352, 1359, 1366, 1375, 1377, 1393, 1399, 1410, 1424, 1437, 1460, 1470, 1485, 1492, 1492, 1498, 1511, 1513, 1516, 1520, 1529, 1558, 1589, 1700, 2998, 3019, 3022, 3024, 3028, 3035, 3088, 3092, 3095, 3097, 3104, 3113, 3116, 3117, 3118, 3141, 3182, 3263, 3543, 3546, 3646, 3664
Zero-point energy: 934 kJ/mol
Entropy at 298.15 K (vibrations below 60 cm^-1 counted as 60): 612.3 J/(mol K)
Rotational constants (GHz): 0.667, 0.150, 0.145

42
CC(C)(C)[C@H]1NCC[C@@H]1/C=C\c1nc[nH]c1S(N)(=O)=O
C 2.2493 -2.4040 1.2872
C -0.7269 0.1348 -1.0615
H -3.1096 1.6238 -2.1779
H -1.7843 1.4009 -3.9859
H -1.9498 -1.5250 -0.3482
H 1.3283 -5.5438 0.6360
N 2.1866 -5.0212 0.7291
H -0.0596 -0.4847 -3.0549
H -3.2214 2.6798 1.1020
C -0.7721 1.5822 1.5930
H 4.2899 -2.0948 1.7332
H 0.2158 3.8759 0.4412
N 2.0215 -0.4349 0.2405
H -0.4083 -2.7594 0.8806
H 0.2838 0.4968 -0.8983
O 0.8469 -4.1102 2.5896
C -0.9384 -0.0614 -2.5689
H -2.7440 3.7376 -0.2349
C -1.2357 2.2865 0.3197
N -2.1568 1.8846 -1.9681
H -2.0630 3.9819 1.3814
H -0.5093 2.3218 2.3513
C -1.7523 1.2461 -0.6932
C -1.2864 1.3506 -3.0191
H 0.7891 2.4820 -0.4673
H -1.7867 -0.7283 -2.7483
C -2.3875 3.2301 0.6605
C 1.3547 -1.5764 0.6341
C -0.0539 -1.8550 0.4030
C -0.0854 3.1021 -0.2667
H 0.1044 0.9613 1.4110
C 3.2629 -0.5794 0.6459
N 3.4603 -1.7565 1.2760
H -0.3965 3.5884 -1.1912
S 2.1334 -3.9806 1.9934
O 3.3508 -4.1498 2.7258
H -2.6337 0.7786 -0.2396
H -1.5618 0.9484 2.0019
H 4.0490 0.1435 0.5128
C -0.9379 -1.1300 -0.3004
H 3.0133 -5.5986 0.7511
H -0.3789 1.9563 -3.0758